# Calculated conformers (isolated molecules, atoms numbered as in the SMILES, hydrogens last, from a machine-learned potential, ±0.4 kJ/mol)

## CC(=O)C[C@@H]1C[C@H]1Oc1ccccc1

{"conformer": "1", "shape": "C1-C2-C4-C5 67°; C2-C4-C5-C6 149°; C6-C7-O8-C9 150°; C7-O8-C9-C10 9°", "energy_above_the_lowest_kj_per_mol": 0.00}
{"conformer": "2", "shape": "C1-C2-C4-C5 -60°; C2-C4-C5-C6 -71°; C6-C7-O8-C9 151°; C7-O8-C9-C10 -1°", "energy_above_the_lowest_kj_per_mol": 3.91}
{"conformer": "3", "shape": "C1-C2-C4-C5 177°; C2-C4-C5-C6 -84°; C6-C7-O8-C9 151°; C7-O8-C9-C10 0°", "energy_above_the_lowest_kj_per_mol": 4.10}
{"conformer": "4", "shape": "C1-C2-C4-C5 175°; C2-C4-C5-C6 168°; C6-C7-O8-C9 162°; C7-O8-C9-C10 165°", "energy_above_the_lowest_kj_per_mol": 4.10}

## NS(=O)(=O)c1cccc(/C=N/c2cnncn2)c1

{"conformer": "1", "shape": "H19-N1-S2-O3 2°; N1-S2-C5-C6 -91°; C8-C9-C10-N11 -2°; C10-N11-C12-C13 150°", "energy_above_the_lowest_kj_per_mol": 0.00}
{"conformer": "2", "shape": "H19-N1-S2-O3 129°; N1-S2-C5-C6 88°; C8-C9-C10-N11 0°; C10-N11-C12-C13 155°", "energy_above_the_lowest_kj_per_mol": 0.27}
{"conformer": "3", "shape": "H19-N1-S2-O3 2°; N1-S2-C5-C6 92°; C8-C9-C10-N11 -180°; C10-N11-C12-C13 150°", "energy_above_the_lowest_kj_per_mol": 0.99}
{"conformer": "4", "shape": "H19-N1-S2-O3 -4°; N1-S2-C5-C6 89°; C8-C9-C10-N11 179°; C10-N11-C12-C13 -155°", "energy_above_the_lowest_kj_per_mol": 1.34}

## CCC[C@@H](Cl)C(F)(F)F

{"conformer": "1", "shape": "C1-C2-C3-C4 177°; C2-C3-C4-Cl5 66°; C3-C4-C6-F7 60°", "energy_above_the_lowest_kj_per_mol": 0.00}
{"conformer": "2", "shape": "C1-C2-C3-C4 59°; C2-C3-C4-Cl5 61°; C3-C4-C6-F7 -180°", "energy_above_the_lowest_kj_per_mol": 0.59}
{"conformer": "3", "shape": "C1-C2-C3-C4 173°; C2-C3-C4-Cl5 -63°; C3-C4-C6-F7 52°", "energy_above_the_lowest_kj_per_mol": 4.66}
{"conformer": "4", "shape": "C1-C2-C3-C4 -57°; C2-C3-C4-Cl5 175°; C3-C4-C6-F7 -51°", "energy_above_the_lowest_kj_per_mol": 7.19}
{"conformer": "5", "shape": "C1-C2-C3-C4 -67°; C2-C3-C4-Cl5 85°; C3-C4-C6-F7 -57°", "energy_above_the_lowest_kj_per_mol": 9.30}

## CC(C)(C)CO/C=C/S(C)(=O)=O

{"conformer": "1", "shape": "C1-C2-C5-O6 -61°; C2-C5-O6-C7 -179°; C5-O6-C7-C8 0°; C7-C8-S9-C10 110°", "energy_above_the_lowest_kj_per_mol": 0.00}
{"conformer": "2", "shape": "C1-C2-C5-O6 178°; C2-C5-O6-C7 96°; C5-O6-C7-C8 -173°; C7-C8-S9-C10 111°", "energy_above_the_lowest_kj_per_mol": 6.92}
{"conformer": "3", "shape": "C1-C2-C5-O6 -62°; C2-C5-O6-C7 175°; C5-O6-C7-C8 180°; C7-C8-S9-C10 112°", "energy_above_the_lowest_kj_per_mol": 7.53}
{"conformer": "4", "shape": "C1-C2-C5-O6 178°; C2-C5-O6-C7 105°; C5-O6-C7-C8 -2°; C7-C8-S9-C10 110°", "energy_above_the_lowest_kj_per_mol": 9.81}